**Computed dissociation curves (isolated molecules, molecules kept rigid in the shapes that they have in contact, zero with the same shapes far apart, machine-learned potential, ±0.004 eV)**

C[P@@H][SiH3] and acetaldehyde (CC=O), P···C:

{"distance_angstrom": 3.19, "interaction_energy_ev": -0.088}
{"distance_angstrom": 3.39, "interaction_energy_ev": -0.153}
{"distance_angstrom": 3.59, "interaction_energy_ev": -0.168}
{"distance_angstrom": 3.79, "interaction_energy_ev": -0.159}
{"distance_angstrom": 3.99, "interaction_energy_ev": -0.140}
{"distance_angstrom": 4.29, "interaction_energy_ev": -0.109}
{"distance_angstrom": 4.59, "interaction_energy_ev": -0.083}
{"distance_angstrom": 5.09, "interaction_energy_ev": -0.052}
{"distance_angstrom": 5.59, "interaction_energy_ev": -0.033}
{"distance_angstrom": 6.59, "interaction_energy_ev": -0.014}
{"distance_angstrom": 7.59, "interaction_energy_ev": -0.007}
{"distance_angstrom": 9.59, "interaction_energy_ev": -0.003}

C=C(C)C=C=O and toluene (Cc1ccccc1), C···C:

{"distance_angstrom": 2.87, "interaction_energy_ev": -0.104}
{"distance_angstrom": 3.07, "interaction_energy_ev": -0.189}
{"distance_angstrom": 3.27, "interaction_energy_ev": -0.209}
{"distance_angstrom": 3.47, "interaction_energy_ev": -0.197}
{"distance_angstrom": 3.67, "interaction_energy_ev": -0.174}
{"distance_angstrom": 3.97, "interaction_energy_ev": -0.136}
{"distance_angstrom": 4.27, "interaction_energy_ev": -0.103}
{"distance_angstrom": 4.77, "interaction_energy_ev": -0.063}
{"distance_angstrom": 5.27, "interaction_energy_ev": -0.039}
{"distance_angstrom": 6.27, "interaction_energy_ev": -0.016}
{"distance_angstrom": 7.27, "interaction_energy_ev": -0.008}
{"distance_angstrom": 9.27, "interaction_energy_ev": -0.003}